## Bond lengths and angles, computed (gas phase, atoms numbered as in the SMILES, hydrogens last)

### C=C(O)CO/C=C/C

{"bond": "C1=C2", "length_angstrom": 1.331}
{"bond": "C2-O3", "length_angstrom": 1.361}
{"bond": "C2-C4", "length_angstrom": 1.496}
{"bond": "C4-O5", "length_angstrom": 1.421}
{"bond": "O5-C6", "length_angstrom": 1.362}
{"bond": "C6=C7", "length_angstrom": 1.333}
{"bond": "C7-C8", "length_angstrom": 1.497}
{"bond": "C1-H9", "length_angstrom": 1.078}
{"bond": "C1-H10", "length_angstrom": 1.078}
{"bond": "O3-H11", "length_angstrom": 0.963}
{"bond": "C4-H12", "length_angstrom": 1.095}
{"bond": "C4-H13", "length_angstrom": 1.090}
{"bond": "C6-H14", "length_angstrom": 1.081}
{"bond": "C7-H15", "length_angstrom": 1.081}
{"bond": "C8-H16", "length_angstrom": 1.090}
{"bond": "C8-H17", "length_angstrom": 1.089}
{"bond": "C8-H18", "length_angstrom": 1.090}

{"angle": "C1-C2-O3", "value_degrees": 121.5}
{"angle": "C1-C2-C4", "value_degrees": 123.5}
{"angle": "O3-C2-C4", "value_degrees": 114.8}
{"angle": "C2-C4-O5", "value_degrees": 107.1}
{"angle": "C4-O5-C6", "value_degrees": 116.1}
{"angle": "O5-C6-C7", "value_degrees": 127.6}
{"angle": "C6-C7-C8", "value_degrees": 121.8}

### O=C(OCBr)c1cccc(Cl)c1

{"bond": "O1=C2", "length_angstrom": 1.201}
{"bond": "C2-O3", "length_angstrom": 1.361}
{"bond": "O3-C4", "length_angstrom": 1.400}
{"bond": "C4-Br5", "length_angstrom": 1.942}
{"bond": "C2-C6", "length_angstrom": 1.483}
{"bond": "C6:C7", "length_angstrom": 1.393}
{"bond": "C7:C8", "length_angstrom": 1.387}
{"bond": "C8:C9", "length_angstrom": 1.391}
{"bond": "C9:C10", "length_angstrom": 1.389}
{"bond": "C10-Cl11", "length_angstrom": 1.729}
{"bond": "C10:C12", "length_angstrom": 1.387}
{"bond": "C12:C6", "length_angstrom": 1.394}
{"bond": "C4-H13", "length_angstrom": 1.081}
{"bond": "C4-H14", "length_angstrom": 1.083}
{"bond": "C7-H15", "length_angstrom": 1.080}
{"bond": "C8-H16", "length_angstrom": 1.080}
{"bond": "C9-H17", "length_angstrom": 1.080}
{"bond": "C12-H18", "length_angstrom": 1.078}

{"angle": "O1-C2-O3", "value_degrees": 123.1}
{"angle": "O1-C2-C6", "value_degrees": 125.0}
{"angle": "O3-C2-C6", "value_degrees": 111.9}
{"angle": "C2-O3-C4", "value_degrees": 115.3}
{"angle": "O3-C4-Br5", "value_degrees": 111.2}
{"angle": "C2-C6-C7", "value_degrees": 117.7}
{"angle": "C2-C6-C12", "value_degrees": 121.6}
{"angle": "C7-C6-C12", "value_degrees": 120.7}
{"angle": "C6-C7-C8", "value_degrees": 119.7}
{"angle": "C7-C8-C9", "value_degrees": 120.3}
{"angle": "C8-C9-C10", "value_degrees": 119.2}
{"angle": "C9-C10-Cl11", "value_degrees": 119.4}
{"angle": "C9-C10-C12", "value_degrees": 121.4}
{"angle": "Cl11-C10-C12", "value_degrees": 119.3}